Computed heats of reaction (isolated molecules, 298.15 K, from a machine-learned potential, ±0.9 kcal/mol)

| reaction | type | reaction enthalpy (kcal/mol) | Gibbs energy of reaction (kcal/mol) | log10 K |
| --- | --- | --- | --- | --- |
| NCCOC(=O)NCC(Cl)c1ccccc1 + Cl = NCCOC(=O)NCCc1ccccc1 + ClCl | reverse of the chlorination of a saturated carbon | 29.8 | 29.8 | -21.9 |
| NCCOC(=O)NCCc1ccc(Cl)cc1 + Cl = NCCOC(=O)NCCc1ccccc1 + ClCl | reverse of the chlorination of the aromatic ring | 29.7 | 29.3 | -21.5 |
| NCCO + O=C(O)NCCc1ccccc1 = NCCOC(=O)NCCc1ccccc1 + O | reverse of the hydrolysis of the C(=O)-O bond | -2.2 | 0.1 | -0.1 |
| CCN + COC(=O)NCCc1ccccc1 = NCCOC(=O)NCCc1ccccc1 + C | reverse of the exchange of groups with methane | -5.9 | -2.6 | 1.9 |
| NCCOC(=O)NCCc1cccc(Cl)c1 + Cl = NCCOC(=O)NCCc1ccccc1 + ClCl | reverse of the chlorination of the aromatic ring | 28.4 | 28.4 | -20.8 |
| CCOC(=O)NCCc1ccccc1 + CN = NCCOC(=O)NCCc1ccccc1 + C | reverse of the exchange of groups with methane | -4.7 | -2.0 | 1.4 |
| NC(Cl)COC(=O)NCCc1ccccc1 + Cl = NCCOC(=O)NCCc1ccccc1 + ClCl | reverse of the chlorination of a saturated carbon | 33.8 | 33.3 | -24.4 |
| NCCOC(=O)O + NCCc1ccccc1 = NCCOC(=O)NCCc1ccccc1 + O | reverse of the hydrolysis of the C(=O)-N bond | -9.2 | -6.4 | 4.7 |
| CC(C)(C)CNC(=O)c1ccc(Cl)c(CN)c1 + Cl = CC(C)(C)CNC(=O)c1cccc(CN)c1 + ClCl | reverse of the chlorination of the aromatic ring | 29.8 | 28.8 | -21.1 |
| CC(C)(C)CN + NCc1cccc(C(=O)O)c1 = CC(C)(C)CNC(=O)c1cccc(CN)c1 + O | reverse of the hydrolysis of the C(=O)-N bond | -6.7 | -4.7 | 3.4 |
| CC(C)(C)CNC(=O)c1cccc(C(N)Cl)c1 + Cl = CC(C)(C)CNC(=O)c1cccc(CN)c1 + ClCl | reverse of the chlorination of a saturated carbon | 33.6 | 32.4 | -23.7 |
| CC(C)(C)CNC(=O)c1cc(CN)ccc1[N+](=O)[O-] + O = CC(C)(C)CNC(=O)c1cccc(CN)c1 + O[N+](=O)[O-] | reverse of the nitration of the aromatic ring with nitric acid | 25.9 | 24.3 | -17.8 |
| CC(C)(CCl)CNC(=O)c1cccc(CN)c1 + Cl = CC(C)(C)CNC(=O)c1cccc(CN)c1 + ClCl | reverse of the chlorination of a saturated carbon | 29.3 | 28.3 | -20.7 |
| CC(C)(C)CNC(=O)c1ccc([N+](=O)[O-])c(CN)c1 + O = CC(C)(C)CNC(=O)c1cccc(CN)c1 + O[N+](=O)[O-] | reverse of the nitration of the aromatic ring with nitric acid | 28.3 | 26.2 | -19.2 |
| CN + Cc1cccc(C(=O)NCC(C)(C)C)c1 = CC(C)(C)CNC(=O)c1cccc(CN)c1 + C | reverse of the exchange of groups with methane | -4.3 | -1.7 | 1.3 |
| CC(C)(C)CNC(=O)c1cc(Cl)cc(CN)c1 + Cl = CC(C)(C)CNC(=O)c1cccc(CN)c1 + ClCl | reverse of the chlorination of the aromatic ring | 29.3 | 28.6 | -21.0 |